## Geometry and vibrations of C[S@](=O)COS(C)(=O)=O, C3H8O4S2, computed (isolated molecules, Å, at the energy minimum)

17
C3H8O4S2
C -1.17 2.20 0.37
S -1.44 1.03 -0.96
O -2.02 -0.19 -0.35
C 0.31 0.67 -1.28
O 0.98 0.25 -0.11
S 1.46 -1.28 0.03
C 0.18 -1.98 1.00
O 1.45 -1.86 -1.27
O 2.65 -1.21 0.80
H -2.15 2.48 0.74
H -0.59 1.71 1.16
H -0.65 3.07 -0.01
H 0.78 1.58 -1.65
H 0.33 -0.11 -2.04
H 0.45 -3.03 1.13
H -0.76 -1.86 0.48
H 0.17 -1.47 1.96

Frequencies (harmonic, cm-1): 35, 79, 124, 173, 208, 212, 242, 312, 327, 330, 340, 409, 522, 525, 538, 674, 703, 726, 812, 901, 959, 993, 1001, 1010, 1060, 1120, 1213, 1272, 1328, 1346, 1374, 1423, 1456, 1460, 1467, 1470, 1477, 3052, 3066, 3070, 3144, 3157, 3171, 3176, 3185
Zero-point energy: 326.8 kJ/mol
Entropy at 298.15 K (vibrations below 60 cm^-1 counted as 60): 421.4 J/(mol K)
Rotational constants (GHz): 2.434, 0.753, 0.729